# Calculated conformers (isolated molecules, atoms numbered as in the SMILES, hydrogens last, machine-learned potential, ±0.4 kJ/mol)

## CP(C)NC(=S)Nc1ccncc1

conformer: shape | ΔE (kJ/mol)
- 1: C1-P2-N4-C5 129°; P2-N4-C5-S6 -179°; N4-C5-N7-C8 -180°; C5-N7-C8-C9 -1° | 0.0
- 2: C1-P2-N4-C5 124°; P2-N4-C5-S6 -178°; N4-C5-N7-C8 -179°; C5-N7-C8-C9 10° | 0.1
- 3: C1-P2-N4-C5 176°; P2-N4-C5-S6 5°; N4-C5-N7-C8 12°; C5-N7-C8-C9 31° | 6.3
- 4: C1-P2-N4-C5 -86°; P2-N4-C5-S6 7°; N4-C5-N7-C8 -5°; C5-N7-C8-C9 -40° | 9.0

## CS(=O)(=O)NC(=S)NC=O

- 1: C1-S2-N5-C6 -70°; S2-N5-C6-S7 10°; N5-C6-N8-C9 0°; C6-N8-C9-O10 0°; hydrogen bond N5-H···O10 1.85 Å | 0.0
- 2: C1-S2-N5-C6 -68°; S2-N5-C6-S7 157°; N5-C6-N8-C9 176°; C6-N8-C9-O10 179°; hydrogen bond N8-H···O4 1.97 Å | 1.2
- 3: C1-S2-N5-C6 -55°; S2-N5-C6-S7 117°; N5-C6-N8-C9 -26°; C6-N8-C9-O10 -172° | 20.5
- 4: C1-S2-N5-C6 -64°; S2-N5-C6-S7 149°; N5-C6-N8-C9 173°; C6-N8-C9-O10 -3°; hydrogen bond N8-H···O4 1.94 Å | 22.9
- 5: C1-S2-N5-C6 73°; S2-N5-C6-S7 -20°; N5-C6-N8-C9 -27°; C6-N8-C9-O10 -173° | 25.5